**Enthalpies of isomers (calculated, gas phase, 298.15 K, machine-learned potential, ±1.2 kJ/mol)**

C6H9Cl2FOS2

isomer: relative enthalpy (kJ/mol)
- F[C@@](S)(OCCl)[C@]1(Cl)CCSC1: 0.0
- F[C@@](S)(OCCl)[C@@]1(Cl)CCSC1: 0.1

C20H31NO2S

- C[C@@H](CCCc1ccccc1)[C@H]1CC[C@@]1(CCO)N[C@@H]1CCSO1: 0.0
- C[C@@H](CCCc1ccccc1)[C@H]1CC[C@@]1(CCO)N[C@H]1CCSO1: 5.7
- C[C@@H](CCCc1ccccc1)[C@@H]1CC[C@]1(CCO)N[C@H]1CCSO1: 8.5
- C[C@@H](CCCc1ccccc1)[C@@H]1CC[C@@]1(CCO)N[C@H]1CCSO1: 20.4